**Geometry and vibrations of C[C@](C/C=N/O)(c1nc(F)nn1C(=O)O)[C@](O)(Br)c1ncncn1, C11H11BrFN7O4, calculated (isolated molecules, Å, at the energy minimum)**

35
C11H11BrFN7O4
H 1.3764 0.2348 2.3532
N -1.1283 -2.9306 3.8407
Br 2.3909 -2.0105 0.4668
N 1.1970 1.9070 -1.0053
C -0.3192 -1.9038 4.0737
H -0.7301 -1.2694 -2.2544
C -2.0148 0.9891 -1.0227
N 0.3008 -1.1838 3.1410
C 0.8508 -0.7785 0.8409
H -0.1494 -1.6245 5.1045
O 1.3379 0.3724 1.3927
H -2.0206 2.0135 -3.8007
C -1.2880 0.1410 -0.0307
H -1.1932 0.7253 0.8818
O -2.4397 1.9873 -2.9378
F 3.2853 1.2615 -3.5254
O -0.2601 2.6963 0.6121
H 0.7802 -2.0267 -1.7594
O 1.2772 4.0545 -0.2435
N 1.7426 0.1604 -2.2055
C 2.4085 1.2678 -2.5582
H -0.7080 -2.3748 -0.8632
C 0.9680 0.5711 -1.2187
C -0.1529 -1.6115 -1.3987
C -1.2965 -3.2060 2.5471
C 0.0847 -0.4145 -0.4705
H -1.9596 -4.0244 2.3013
C 0.0745 -1.5694 1.8869
C 0.6528 2.8943 -0.1259
N 2.1427 2.3540 -1.8939
H -1.9186 -0.7225 0.1940
N -0.7252 -2.5694 1.5289
N -1.5864 1.1463 -2.2089
H 1.9524 3.9659 -0.9395
H -2.9321 1.4777 -0.7030

Frequencies (harmonic, cm-1): 32, 40, 46, 50, 66, 73, 87, 106, 119, 150, 159, 174, 188, 211, 220, 231, 238, 261, 280, 304, 317, 326, 345, 350, 379, 398, 421, 424, 462, 502, 516, 524, 557, 594, 633, 664, 689, 701, 709, 720, 724, 747, 770, 771, 795, 842, 850, 875, 930, 970, 981, 985, 1005, 1017, 1046, 1052, 1074, 1102, 1142, 1158, 1168, 1184, 1198, 1212, 1228, 1279, 1289, 1292, 1304, 1320, 1352, 1391, 1417, 1424, 1425, 1430, 1441, 1467, 1474, 1480, 1505, 1510, 1535, 1595, 1612, 1624, 1714, 1886, 3049, 3081, 3121, 3126, 3164, 3189, 3199, 3202, 3609, 3645, 3842
Zero-point energy: 646.5 kJ/mol
Entropy at 298.15 K (vibrations below 60 cm^-1 counted as 60): 648.7 J/(mol K)
Rotational constants (GHz): 0.304, 0.165, 0.141